Geometry (calculated, isolated molecules, Å, at the energy minimum)

23
C11H10N2
H 2.185 -1.379 2.019
H 1.713 0.009 -3.942
N 1.537 0.844 -3.412
H 1.742 0.580 0.575
H -0.096 2.547 -2.154
H 1.239 1.612 -3.989
C 0.824 0.664 -2.239
C 0.385 -3.135 2.901
H -2.057 2.196 0.989
H 0.976 -0.298 -1.770
C 1.182 -1.164 1.680
C 0.053 1.596 -1.653
C 0.929 -0.068 0.870
C -0.370 0.222 0.443
N 0.588 -4.055 3.574
H -1.779 3.202 -0.540
C -1.551 2.320 0.043
C -0.650 1.420 -0.389
H -1.980 -2.372 1.944
H -2.417 -0.405 0.501
C 0.129 -1.996 2.068
C -1.171 -1.721 1.645
C -1.412 -0.618 0.838
SMILES: C=C(/C=C/N)c1ccc(C#N)cc1

23
C11H10N2
C -0.877 -1.164 -1.535
C -1.026 1.692 1.675
C 0.334 -0.844 -0.774
H 1.437 0.353 3.588
H -1.498 1.082 -0.320
C 0.806 0.515 2.727
C -0.856 0.922 0.535
C -0.974 -1.225 -2.877
H -1.796 2.448 1.719
H -1.934 -1.458 -3.319
C -0.362 2.283 3.959
H -1.787 -1.327 -0.975
H 0.866 -0.591 -3.450
H 2.442 -0.918 -0.594
C 0.148 -0.048 0.464
N -0.498 2.924 4.915
C -0.191 1.492 2.776
N 0.043 -1.060 -3.797
C 1.569 -1.223 -1.153
H 1.722 -1.868 -2.006
H 1.719 -1.021 1.556
H -0.253 -0.719 -4.695
C 0.965 -0.247 1.581
SMILES: C=C(/C=C\N)c1ccc(C#N)cc1

27
C8H14N4O
N 0.214 0.529 -2.602
C -0.077 0.789 -1.180
C 0.409 -2.686 1.390
C -0.555 0.935 1.851
H -1.114 0.657 2.750
H -1.086 -0.000 -3.867
H 0.408 2.536 2.704
C 0.065 -0.428 -0.255
C 0.467 -1.655 -0.779
H -0.189 -1.391 2.988
H 1.004 1.913 0.150
H -2.084 0.586 -1.357
H 1.135 0.103 -2.654
N -1.435 1.308 -1.065
O -0.690 -0.457 -3.122
N 0.654 1.718 2.161
C 0.642 -2.775 0.027
H -1.532 2.073 -1.724
H -1.197 1.544 1.222
C 0.003 -1.470 1.924
N 0.947 1.745 -0.851
H 0.782 2.615 -1.340
H 1.287 1.166 2.725
H 0.627 -1.759 -1.841
H 0.951 -3.710 -0.417
C -0.173 -0.335 1.132
H 0.536 -3.548 2.029
SMILES: NCc1ccccc1C(N)(N)NO

9
C3H2BrNO2
O 1.427 0.907 1.663
N 0.357 1.151 1.127
O -0.415 2.054 1.410
H -1.927 0.062 -1.227
C 0.297 -0.885 -0.744
C -0.031 0.287 0.051
H 1.033 -0.878 -1.534
Br 0.212 -2.650 0.046
C -0.952 -0.048 -0.794
SMILES: O=[N+]([O-])C1=C[C@@H]1Br

24
C10H12O2
C 2.204 0.050 -0.839
C 3.573 -1.508 0.589
H -4.098 -0.002 -1.086
H 0.957 1.371 -1.992
H -0.727 -0.068 1.665
H 3.028 0.083 -1.540
C 1.259 -0.734 1.222
O -1.227 2.358 -1.423
H -2.452 -0.629 -1.333
C -0.019 0.739 -0.200
H -2.276 1.846 1.338
C 2.326 -0.713 0.326
C -1.222 1.556 -0.508
H 4.455 -0.979 0.230
C -3.277 -0.553 -0.619
C 0.093 -0.022 0.964
H -3.613 -1.550 -0.355
C 1.051 0.770 -1.099
H -3.262 1.984 -0.135
H 1.340 -1.313 2.132
C -2.472 1.409 0.357
O -2.868 0.077 0.580
H 3.532 -2.468 0.073
H 3.697 -1.706 1.652
SMILES: COCC(=O)c1ccc(C)cc1

16
C5H8FNO
C 1.129 0.070 1.001
N -1.015 0.925 1.778
H -0.841 -1.724 -2.118
C 0.229 0.526 2.144
C 0.405 -0.593 -0.126
H -1.632 1.272 2.489
C 0.252 -0.060 -1.339
C -0.492 -0.742 -2.433
F -1.609 0.016 -2.780
H 0.113 -0.842 -3.333
H 1.865 -0.595 1.448
H 0.677 0.911 -1.567
H -0.039 -1.562 0.080
O 0.619 0.556 3.294
H -1.319 0.888 0.824
H 1.659 0.953 0.640
SMILES: NC(=O)C/C=C/CF